## Bond lengths and angles of COC[C@@H](O)C(=O)C[S@](C)=O, computed (gas phase, atoms numbered as in the SMILES, hydrogens last)

bond    length (Å)
C1-O2   1.410
O2-C3   1.410
C3-C4   1.516
C4-O5   1.398
C4-C6   1.531
C6=O7   1.210
C6-C8   1.512
C8-S9   1.824
S9-C10  1.793
S9=O11  1.488

angle       value (degrees)
C1-O2-C3    111.9
O2-C3-C4    107.7
C3-C4-O5    113.3
C3-C4-C6    109.8
O5-C4-C6    113.1
C4-C6-O7    121.2
C4-C6-C8    118.1
O7-C6-C8    120.6
C6-C8-S9    114.9
C8-S9-C10   98.1
C8-S9-O11   108.1
C10-S9-O11  106.8